**Calculated interaction energies (gas phase, molecules kept rigid in the shapes that they have in contact, zero with the same shapes far apart, ±0.1 kcal/mol)**

C=CCC(=O)F and acetonitrile, CC#N, C···C

distance (Å): energy (kcal/mol)
2.83: -2.8
3.03: -5.4
3.23: -6.0
3.43: -5.7
3.63: -5.0
3.93: -4.0
4.23: -3.1
4.73: -2.1
5.23: -1.4
6.23: -0.7
7.23: -0.5
9.23: -0.2

NS(=O)(=O)CBr and fluorobenzene, Fc1ccccc1, Br···C

3.64: -4.0
3.84: -5.5
4.04: -5.8
4.24: -5.6
4.44: -5.1
4.74: -4.2
5.04: -3.3
5.54: -2.2
6.04: -1.4
7.04: -0.6
8.04: -0.3
10.04: -0.1

N/C=C/C=O and chloroform, ClC(Cl)Cl, O···H

1.66: -3.0
1.86: -6.2
2.06: -6.9
2.26: -6.6
2.46: -5.8
2.76: -4.5
3.06: -3.4
3.56: -2.2
4.06: -1.5
5.06: -0.7
6.06: -0.4
8.06: -0.2

O=NCCCF and hydrogen bromide, Br, N···Br

3.04: -2.3
3.24: -4.5
3.44: -5.0
3.64: -4.7
3.84: -4.1
4.14: -3.1
4.44: -2.2
4.94: -1.2
5.44: -0.7
6.44: -0.2
7.44: -0.1
9.44: 0.0

CC#CS and ethylene oxide, C1CO1, C···C

3.12: -2.0
3.32: -3.7
3.52: -4.1
3.72: -3.8
3.92: -3.4
4.22: -2.6
4.52: -1.9
5.02: -1.1
5.52: -0.6
6.52: -0.2
7.52: -0.1
9.52: 0.0

N#CCN=C=O and ammonia, N, C···N

2.55: -4.9
2.75: -6.8
2.95: -7.2
3.15: -7.0
3.35: -6.4
3.65: -5.3
3.95: -4.2
4.45: -2.8
4.95: -1.9
5.95: -0.8
6.95: -0.4
8.95: -0.1